# Calculated bonds broken and formed (gas phase, 298.15 K, bond dissociation enthalpies in kcal/mol, ±0.5 kcal/mol)

CC(=O)OCC#CC(F)F + C -> CF + CC(=O)OCC#CCF: ΔH 11.5 kcal/mol
  broken: F-C in CC(=O)OCC#CC(F)F 105.9, C-H in C 104.7
  formed: F-C in CF 110.3, C-H in CC(=O)OCC#CCF 88.8

CC(=O)OCC#CCC#N + O -> N#CCO + C#CCOC(C)=O: ΔH 16.1 kcal/mol
  broken: C-C in CC(=O)OCC#CCC#N 114.5, O-H in O 118.6
  formed: C-O in N#CCO 83.3, C-H in C#CCOC(C)=O 133.7

CC(=O)OCC#CCCl + OO -> OOCC#CCCl + CC(=O)O: ΔH -4.4 kcal/mol
  broken: O-C in CC(=O)OCC#CCCl 100.1, O-O in OO 50.1
  formed: O-O in OOCC#CCCl 45.3, C-O in CC(=O)O 109.3

CC(=O)OCC#COc1ccccc1 + C -> COc1ccccc1 + C#CCOC(C)=O: ΔH 0.4 kcal/mol
  broken: O-C in CC(=O)OCC#COc1ccccc1 94.4, C-H in C 104.7
  formed: O-C in COc1ccccc1 65.0, C-H in C#CCOC(C)=O 133.7

CC(C)(C)C#CCC(=O)O + Br -> O=C(O)CBr + C#CC(C)(C)C: ΔH 10.3 kcal/mol
  broken: C-C in CC(C)(C)C#CCC(=O)O 118.1, Br-H in Br 87.2
  formed: C-Br in O=C(O)CBr 62.0, C-H in C#CC(C)(C)C 133.0

CC(C)(C)CC#CCCl + Cl -> ClCCl + C#CCC(C)(C)C: ΔH 11.2 kcal/mol
  broken: C-C in CC(C)(C)CC#CCCl 120.1, Cl-H in Cl 103.0
  formed: C-Cl in ClCCl 78.8, C-H in C#CCC(C)(C)C 133.1